## Bond dissociation enthalpies, computed (gas phase, 298.15 K, from a machine-learned potential, ±0.5 kcal/mol)

### C#CC1CCN(CO)C1

{"bond": "C-H", "radicals_formed": "[C]#CC1CCN(CO)C1 + hydrogen atom, [H]", "bond_dissociation_enthalpy_kcal_per_mol": 133.3}
{"bond": "C-C", "radicals_formed": "[C]#C + OCN1C[CH]CC1", "bond_dissociation_enthalpy_kcal_per_mol": 122.4}
{"bond": "O-H", "radicals_formed": "C#CC1CCN(C[O])C1 + hydrogen atom, [H]", "bond_dissociation_enthalpy_kcal_per_mol": 105.1}
{"bond": "C-H", "radicals_formed": "C#CC1[CH]CN(CO)C1 + hydrogen atom, [H]", "bond_dissociation_enthalpy_kcal_per_mol": 98.5}
{"bond": "C-H", "radicals_formed": "C#CC1CCN([CH]O)C1 + hydrogen atom, [H]", "bond_dissociation_enthalpy_kcal_per_mol": 93.5}
{"bond": "C-H", "radicals_formed": "C#CC1C[CH]N(CO)C1 + hydrogen atom, [H]", "bond_dissociation_enthalpy_kcal_per_mol": 91.8}
{"bond": "C-H", "radicals_formed": "C#CC1[CH]N(CO)CC1 + hydrogen atom, [H]", "bond_dissociation_enthalpy_kcal_per_mol": 90.7}
{"bond": "C-O", "radicals_formed": "C#CC1CCN([CH2])C1 + hydroxyl radical, [OH]", "bond_dissociation_enthalpy_kcal_per_mol": 89.9}
{"bond": "C-H", "radicals_formed": "C#C[C]1CCN(CO)C1 + hydrogen atom, [H]", "bond_dissociation_enthalpy_kcal_per_mol": 85.7}
{"bond": "C-N", "radicals_formed": "C#CC1CC[N]C1 + [CH2]O", "bond_dissociation_enthalpy_kcal_per_mol": 78.8}

### CS(=O)CC=[N+]=[N-]

{"bond": "C-H", "radicals_formed": "[CH2]S(=O)CC=[N+]=[N-] + hydrogen atom, [H]", "bond_dissociation_enthalpy_kcal_per_mol": 100.8}
{"bond": "C-H", "radicals_formed": "CS(=O)C[C]=[N+]=[N-] + hydrogen atom, [H]", "bond_dissociation_enthalpy_kcal_per_mol": 97.6}
{"bond": "C-C", "radicals_formed": "[CH2]S(C)=O + [CH]=[N+]=[N-]", "bond_dissociation_enthalpy_kcal_per_mol": 86.7}
{"bond": "C-H", "radicals_formed": "CS(=O)[CH]C=[N+]=[N-] + hydrogen atom, [H]", "bond_dissociation_enthalpy_kcal_per_mol": 84.0}
{"bond": "C-S", "radicals_formed": "methyl radical, [CH3] + [N-]=[N+]=CC[S]=O", "bond_dissociation_enthalpy_kcal_per_mol": 55.2}
{"bond": "C-S", "radicals_formed": "C[S]=O + [CH2]C=[N+]=[N-]", "bond_dissociation_enthalpy_kcal_per_mol": 36.5}

### NCc1c[nH]c(F)n1

{"bond": "C-F", "radicals_formed": "NCc1c[nH][c]n1 + fluorine atom, [F]", "bond_dissociation_enthalpy_kcal_per_mol": 129.3}
{"bond": "C-H", "radicals_formed": "NCc1[c][nH]c(F)n1 + hydrogen atom, [H]", "bond_dissociation_enthalpy_kcal_per_mol": 120.9}
{"bond": "C-C", "radicals_formed": "[CH2]N + Fc1n[c]c[nH]1", "bond_dissociation_enthalpy_kcal_per_mol": 103.1}
{"bond": "N-H", "radicals_formed": "[NH]Cc1c[nH]c(F)n1 + hydrogen atom, [H]", "bond_dissociation_enthalpy_kcal_per_mol": 100.5}
{"bond": "N-H", "radicals_formed": "NCC1=C[N]C(F)=N1 + hydrogen atom, [H]", "bond_dissociation_enthalpy_kcal_per_mol": 88.2}
{"bond": "C-H", "radicals_formed": "N[CH]c1c[nH]c(F)n1 + hydrogen atom, [H]", "bond_dissociation_enthalpy_kcal_per_mol": 81.3}
{"bond": "C-N", "radicals_formed": "amino radical, [NH2] + [CH2]c1c[nH]c(F)n1", "bond_dissociation_enthalpy_kcal_per_mol": 74.3}